# Enthalpies of isomers of C8H12F2O2, computed (gas phase, 298.15 K, machine-learned potential, ±0.5 kcal/mol)

{"isomer": "CC(=O)O[C@H](CC1CC1)C(F)F", "delta_h_relative_to_the_lowest_isomer_listed_kcal_per_mol": 30.4}
{"isomer": "O=C(O)C[C@H]1CC[C@@H](C(F)F)C1", "delta_h_relative_to_the_lowest_isomer_listed_kcal_per_mol": 0.0}
{"isomer": "O=C(CC(F)F)C[C@H](O)C1CC1", "delta_h_relative_to_the_lowest_isomer_listed_kcal_per_mol": 40.6}
{"isomer": "C#CCC(CC(F)F)(OC)OC", "delta_h_relative_to_the_lowest_isomer_listed_kcal_per_mol": 75.5}